Electron affinities of radicals (calculated, isolated molecules, 298.15 K, ±0.5 kcal/mol)

radical: anion; electron affinity (kcal/mol)
CC#CC([O])(C#N)Cc1ccc(OC)cc1: CC#CC([O-])(C#N)Cc1ccc(OC)cc1; 73.5
[CH2]C(=O)OC(Br)C[N+](=O)[O-]: [CH2-]C(=O)OC(Br)C[N+](=O)[O-]; 61.3
[NH]C(=O)CCc1cccc(CO)c1: [NH-]C(=O)CCc1cccc(CO)c1; 74.9
NC(=O)[CH]Cc1cccc(CO)c1: NC(=O)[CH-]Cc1cccc(CO)c1; 41.6
NC(=O)CCc1cccc(C[O])c1: NC(=O)CCc1cccc(C[O-])c1; 61.8
CN(C)C1=N[N]C(C(F)(F)F)=C1: CN(C)c1cc(C(F)(F)F)[n-]n1; 61.5
CN(C)C1=C[N]C(CCO)=C1S(N)(=O)=O: CN(C)c1c[n-]c(CCO)c1S(N)(=O)=O; 66.9
CN(C)c1c[nH]c(CCO)c1S([NH])(=O)=O: CN(C)c1c[nH]c(CCO)c1S([NH-])(=O)=O; 75.4
[C]#CC=C=CN: [C-]#CC=C=CN; 71.2
C#CC=C=C[NH]: C#CC=C=C[NH-]; 43.4
CSc1csc(C[NH])n1: CSc1csc(C[NH-])n1; 35.9
[CH2]C(=O)Nc1cc(C(=O)O)on1: [CH2-]C(=O)Nc1cc(C(=O)O)on1; 54.3
CC(=O)[N]c1cc(C(=O)O)on1: CC(=O)[N-]c1cc(C(=O)O)on1; 79.6
CC(=O)Nc1cc(C([O])=O)on1: CC(=O)Nc1cc(C(=O)[O-])on1; 96.4